Vibrations, calculated (gas phase, harmonic):

**C=C(C)[C@H]1O[C@@H]1CC(C)=O, C8H12O2**

Harmonic vibrations (cm^-1): 33, 45, 69, 101, 103, 177, 197, 227, 285, 363, 380, 430, 474, 538, 542, 604, 732, 809, 829, 869, 902, 927, 932, 968, 986, 1024, 1045, 1071, 1093, 1131, 1153, 1194, 1229, 1278, 1281, 1357, 1385, 1402, 1415, 1441, 1458, 1475, 1486, 1488, 1501, 1514, 1710, 1772, 3030, 3037, 3046, 3078, 3091, 3103, 3115, 3132, 3148, 3152, 3165, 3248
Zero-point energy: 483.1 kJ/mol
Entropy at 298.15 K (vibrations below 60 cm^-1 counted as 60): 443.7 J/(mol K)
Rotational constants (GHz): 2.591, 0.738, 0.612

**C=C(C)[C@H]1O[C@@H]1Cc1ccccc1, C12H14O**

Harmonic vibrations (cm^-1): 18, 35, 50, 90, 141, 179, 203, 246, 314, 348, 370, 408, 412, 493, 539, 545, 598, 629, 711, 732, 761, 820, 847, 859, 866, 911, 929, 930, 967, 987, 1003, 1005, 1019, 1023, 1050, 1063, 1069, 1097, 1117, 1153, 1173, 1199, 1212, 1230, 1272, 1280, 1324, 1336, 1362, 1381, 1414, 1440, 1487, 1488, 1492, 1495, 1505, 1533, 1633, 1654, 1709, 3028, 3048, 3087, 3098, 3100, 3125, 3132, 3152, 3169, 3170, 3186, 3195, 3207, 3248
Zero-point energy: 598.8 kJ/mol
Entropy at 298.15 K (vibrations below 60 cm^-1 counted as 60): 461.4 J/(mol K)
Rotational constants (GHz): 1.473, 0.446, 0.391

**C=C(C)[C@H]1O[C@H]1Cl, C5H7ClO**

Harmonic vibrations (cm^-1): 49, 124, 180, 228, 350, 372, 393, 528, 580, 707, 734, 858, 882, 937, 944, 1002, 1025, 1071, 1119, 1142, 1274, 1283, 1336, 1413, 1443, 1461, 1490, 1501, 1713, 3030, 3089, 3114, 3135, 3156, 3180, 3252
Zero-point energy: 287.7 kJ/mol
Entropy at 298.15 K (vibrations below 60 cm^-1 counted as 60): 360.0 J/(mol K)
Rotational constants (GHz): 3.249, 1.611, 1.439

**C=C(C)[C@H]1O[C@H]1N, C5H9NO**

Harmonic vibrations (cm^-1): 71, 161, 182, 237, 330, 367, 412, 461, 544, 610, 728, 803, 821, 844, 904, 935, 975, 1020, 1063, 1088, 1099, 1173, 1272, 1280, 1304, 1406, 1421, 1440, 1488, 1498, 1509, 1663, 1705, 3032, 3093, 3108, 3134, 3152, 3169, 3248, 3522, 3613
Zero-point energy: 358.2 kJ/mol
Entropy at 298.15 K (vibrations below 60 cm^-1 counted as 60): 354.2 J/(mol K)
Rotational constants (GHz): 4.210, 2.000, 1.917

**C=C(C)[C@H]1O[C@H]1N(C)C, C7H13NO**

Harmonic vibrations (cm^-1): 45, 63, 129, 178, 200, 244, 248, 265, 321, 357, 396, 434, 497, 570, 622, 742, 768, 857, 906, 912, 943, 999, 1042, 1047, 1070, 1077, 1121, 1130, 1152, 1199, 1253, 1278, 1330, 1346, 1383, 1411, 1439, 1441, 1462, 1474, 1490, 1494, 1503, 1509, 1510, 1522, 1694, 2951, 2954, 3016, 3047, 3082, 3087, 3120, 3129, 3130, 3137, 3140, 3143, 3233
Zero-point energy: 503.9 kJ/mol
Entropy at 298.15 K (vibrations below 60 cm^-1 counted as 60): 412.7 J/(mol K)
Rotational constants (GHz): 2.591, 1.156, 1.063

**C=C(C)[C@H]1O[C@@H]1N(C)C, C7H13NO**

Harmonic vibrations (cm^-1): 55, 77, 120, 167, 182, 213, 240, 277, 296, 368, 409, 448, 526, 538, 602, 737, 770, 872, 890, 931, 950, 995, 1023, 1067, 1073, 1083, 1118, 1134, 1154, 1189, 1246, 1273, 1280, 1353, 1389, 1414, 1440, 1443, 1465, 1489, 1494, 1498, 1503, 1512, 1515, 1534, 1708, 2989, 2999, 3029, 3087, 3088, 3097, 3121, 3129, 3133, 3138, 3148, 3152, 3248
Zero-point energy: 504.9 kJ/mol
Entropy at 298.15 K (vibrations below 60 cm^-1 counted as 60): 414.7 J/(mol K)
Rotational constants (GHz): 3.431, 0.913, 0.827